# Bond lengths and angles (calculated, isolated molecules, atoms numbered as in the SMILES, hydrogens last)

## O=S(=O)(Nc1cnsc1)/C(=N/c1cnc[nH]1)c1ccccc1

bond: length (Å)
O1=S2: 1.426
S2=O3: 1.424
S2-N4: 1.639
N4-C5: 1.411
C5:C6: 1.419
C6:N7: 1.316
N7:S8: 1.646
S8:C9: 1.699
S2-C10: 1.795
C10=N11: 1.273
N11-C12: 1.380
C12:C13: 1.381
C13:N14: 1.368
N14:C15: 1.317
C15:N16: 1.351
C10-C17: 1.479
C17:C18: 1.394
C18:C19: 1.391
C19:C20: 1.390
C20:C21: 1.393
C21:C22: 1.387
C9:C5: 1.369
N16:C12: 1.379
C22:C17: 1.396

angle: value (degrees)
O1-S2-O3: 121.7
O1-S2-N4: 105.8
O1-S2-C10: 107.8
O3-S2-N4: 107.9
O3-S2-C10: 106.6
N4-S2-C10: 105.9
S2-N4-C5: 120.9
N4-C5-C6: 122.9
N4-C5-C9: 126.5
C6-C5-C9: 110.5
C5-C6-N7: 116.3
C6-N7-S8: 108.9
N7-S8-C9: 95.9
S8-C9-C5: 108.3

## O=S(=O)(Nc1cnsc1)/C(=N\c1cnc[nH]1)c1ccccc1

bond: length (Å)
O1=S2: 1.434
S2=O3: 1.420
S2-N4: 1.648
N4-C5: 1.420
C5:C6: 1.420
C6:N7: 1.316
N7:S8: 1.645
S8:C9: 1.695
S2-C10: 1.823
C10=N11: 1.276
N11-C12: 1.368
C12:C13: 1.381
C13:N14: 1.365
N14:C15: 1.317
C15:N16: 1.356
C10-C17: 1.478
C17:C18: 1.398
C18:C19: 1.387
C19:C20: 1.392
C20:C21: 1.390
C21:C22: 1.389
C9:C5: 1.372
N16:C12: 1.388
C22:C17: 1.396

angle: value (degrees)
O1-S2-O3: 120.8
O1-S2-N4: 105.7
O1-S2-C10: 109.8
O3-S2-N4: 107.4
O3-S2-C10: 108.9
N4-S2-C10: 102.6
S2-N4-C5: 117.5
N4-C5-C6: 124.0
N4-C5-C9: 125.2
C6-C5-C9: 110.8
C5-C6-N7: 115.6
C6-N7-S8: 109.5
N7-S8-C9: 95.8
S8-C9-C5: 108.3

## COC(=O)c1c(C(F)F)ccc(Oc2ccc(F)cc2)c1C

bond: length (Å)
C1-O2: 1.435
O2-C3: 1.342
C3=O4: 1.203
C3-C5: 1.495
C5:C6: 1.402
C6-C7: 1.506
C7-F8: 1.364
C7-F9: 1.357
C6:C10: 1.388
C10:C11: 1.388
C11:C12: 1.384
C12-O13: 1.379
O13-C14: 1.377
C14:C15: 1.389
C15:C16: 1.393
C16:C17: 1.380
C17-F18: 1.345
C17:C19: 1.385
C19:C20: 1.387
C12:C21: 1.399
C21-C22: 1.502
C21:C5: 1.400
C20:C14: 1.391

angle: value (degrees)
C1-O2-C3: 114.2
O2-C3-O4: 123.7
O2-C3-C5: 111.8
O4-C3-C5: 124.5
C3-C5-C6: 120.7
C3-C5-C21: 118.0
C6-C5-C21: 121.2
C5-C6-C7: 120.9
C5-C6-C10: 119.7
C7-C6-C10: 119.4
C6-C7-F8: 110.0
C6-C7-F9: 110.5
F8-C7-F9: 106.8
C6-C10-C11: 119.9

## NCc1cccc(C#Cn2cnc3c2CCC3)c1C(N)=O

bond: length (Å)
N1-C2: 1.472
C2-C3: 1.507
C3:C4: 1.394
C4:C5: 1.389
C5:C6: 1.385
C6:C7: 1.399
C7-C8: 1.426
C8#C9: 1.206
C9-N10: 1.346
N10:C11: 1.390
C11:N12: 1.307
N12:C13: 1.381
C13:C14: 1.350
C14-C15: 1.485
C15-C16: 1.561
C16-C17: 1.559
C7:C18: 1.407
C18-C19: 1.508
C19-N20: 1.353
C19=O21: 1.219
C18:C3: 1.401
C14:N10: 1.383
C17-C13: 1.494

angle: value (degrees)
N1-C2-C3: 109.6
C2-C3-C4: 117.8
C2-C3-C18: 122.7
C4-C3-C18: 119.4
C3-C4-C5: 121.1
C4-C5-C6: 119.7
C5-C6-C7: 120.3
C6-C7-C8: 119.0
C6-C7-C18: 119.9
C8-C7-C18: 121.1
C7-C8-C9: 178.9
C8-C9-N10: 174.0
C9-N10-C11: 127.7
C9-N10-C14: 127.0

## C[Si](C)(C)[C@H](CO)CC#N

bond: length (Å)
C1-Si2: 1.866
Si2-C3: 1.870
Si2-C4: 1.865
Si2-C5: 1.901
C5-C6: 1.518
C6-O7: 1.427
C5-C8: 1.539
C8-C9: 1.465
C9#N10: 1.157

angle: value (degrees)
C1-Si2-C3: 109.9
C1-Si2-C4: 110.6
C1-Si2-C5: 108.6
C3-Si2-C4: 109.4
C3-Si2-C5: 107.2
C4-Si2-C5: 111.0
Si2-C5-C6: 113.0
Si2-C5-C8: 111.2
C6-C5-C8: 110.9
C5-C6-O7: 107.7
C5-C8-C9: 111.9
C8-C9-N10: 177.5

## c1cc2c(cn1)S[C@H]1NCNC[C@H]21

bond: length (Å)
C1:C2: 1.394
C2:C3: 1.383
C3:C4: 1.401
C4:C5: 1.388
C5:N6: 1.337
C4-S7: 1.765
S7-C8: 1.826
C8-N9: 1.443
N9-C10: 1.456
C10-N11: 1.464
N11-C12: 1.463
C12-C13: 1.518
N6:C1: 1.334
C13-C8: 1.527
C13-C3: 1.496

angle: value (degrees)
C2-C1-N6: 123.9
C1-C2-C3: 118.1
C2-C3-C4: 118.3
C2-C3-C13: 130.1
C4-C3-C13: 111.5
C3-C4-C5: 119.5
C3-C4-S7: 113.7
C5-C4-S7: 126.8
C4-C5-N6: 122.3
C5-N6-C1: 117.9
C4-S7-C8: 88.3
S7-C8-N9: 115.6
S7-C8-C13: 105.3
N9-C8-C13: 113.5